**Geometry and vibrations of OCC[C@H]1OCOO1, C4H8O4, computed (gas phase, Å, at the energy minimum)**

16
OCC[C@H]1OCOO1
O 2.2590 0.4509 -0.5904
C 1.3337 -0.0491 -1.5329
C -0.1036 0.3518 -1.2261
C -0.6560 -0.4133 -0.0523
O 0.1169 -0.2130 1.1309
C -0.8307 0.0541 2.1459
O -2.0559 -0.4068 1.6369
O -1.9342 0.0838 0.2720
H 1.9192 0.2460 0.2855
H 1.6264 0.3666 -2.4944
H 1.4043 -1.1401 -1.6109
H -0.7342 0.1390 -2.0907
H -0.1514 1.4190 -1.0122
H -0.7120 -1.4885 -0.2424
H -0.6131 -0.5266 3.0389
H -0.8684 1.1260 2.3421

Vibrational wavenumbers, cm⁻¹: 70, 106, 162, 225, 317, 356, 450, 478, 500, 698, 750, 826, 860, 922, 936, 982, 1065, 1088, 1115, 1131, 1156, 1161, 1234, 1242, 1253, 1339, 1368, 1392, 1416, 1434, 1457, 1478, 1524, 1536, 2999, 3040, 3054, 3059, 3108, 3120, 3139, 3805
Zero-point energy: 343 kJ/mol
Entropy at 298.15 K (vibrations below 60 cm^-1 counted as 60): 363.5 J/(mol K)
Rotational constants (GHz): 4.776, 1.372, 1.134